Electron affinities of radicals (computed, isolated molecules, 298.15 K, ±1.9 kJ/mol)

radical	anion	electron affinity (kJ/mol)
[NH]C1CCCCC(Br)C1	[NH-]C1CCCCC(Br)C1	120
[NH]C1CCCCCC1	[NH-]C1CCCCCC1	82
[NH]C1CCCCNC1	[NH-]C1CCCCNC1	87
NC1CCCC[N]C1	NC1CCCC[N-]C1	91
[NH]C1CCCNCCC1	[NH-]C1CCCNCCC1	79
NC1CCC[N]CCC1	NC1CCC[N-]CCC1	82
[NH]C1CCCOC1	[NH-]C1CCCOC1	100